# Geometry (calculated, isolated molecules, Å, at the energy minimum)

## C=C[C@H](O/C=C\[S@@](C)=O)c1ccncc1, C11H13NO2S

28
C=C[C@H](O/C=C\[S@@](C)=O)c1ccncc1
C -1.2704 -2.9209 0.2681
C -0.0838 -2.3707 0.5102
C 0.5042 -1.2152 -0.2457
O 0.8676 -0.2443 0.7457
C 1.6853 0.7421 0.2927
C 1.6777 1.9420 0.8696
S 0.4605 2.3963 2.0799
C 1.2547 1.6142 3.4921
O 0.5867 3.8596 2.2671
C -0.4168 -0.6198 -1.2774
C -0.4156 -1.0907 -2.5852
C -1.3046 -0.5379 -3.4989
N -2.1659 0.4363 -3.1976
C -2.1523 0.8850 -1.9398
C -1.3093 0.3942 -0.9492
H -1.6163 -3.7595 0.8537
H -1.9200 -2.5541 -0.5141
H 0.5486 -2.7530 1.3024
H 1.4242 -1.5475 -0.7432
H 2.3562 0.4790 -0.5184
H 2.3545 2.7328 0.5811
H 0.6279 1.8143 4.3577
H 2.2394 2.0573 3.6221
H 1.3198 0.5443 3.3030
H 0.2626 -1.8757 -2.8933
H -1.3234 -0.8896 -4.5222
H -2.8508 1.6793 -1.7118
H -1.3408 0.8023 0.0515

Rotational constants (GHz): 0.863, 0.327, 0.272

## COC(=O)COC(=O)CC(N)=O, C6H9NO5

21
COC(=O)COC(=O)CC(N)=O
C -1.7644 -1.0432 -3.0852
O -2.1606 -0.6415 -1.7635
C -1.1652 -0.5441 -0.8892
O -0.0100 -0.7800 -1.1373
C -1.6924 -0.1228 0.4641
O -0.6328 0.0323 1.3875
C 0.1065 1.1570 1.2045
O -0.1653 1.9854 0.3780
C 1.2780 1.1909 2.1374
C 2.5230 0.4282 1.6770
N 2.4069 -0.3502 0.5826
O 3.5535 0.5488 2.3096
H -1.1060 -0.2945 -3.5160
H -2.6844 -1.1201 -3.6508
H -1.2508 -1.9994 -3.0464
H -2.2624 0.7968 0.3517
H -2.3347 -0.9064 0.8562
H 0.9989 0.7699 3.1011
H 1.5820 2.2239 2.2766
H 1.5510 -0.4808 0.0650
H 3.2291 -0.8503 0.2972

Rotational constants (GHz): 1.982, 0.506, 0.445

## O=C(O)Cc1ccc([C@H]2CO2)[nH]1, C8H9NO3

21
O=C(O)Cc1ccc([C@H]2CO2)[nH]1
O 0.6335 -0.3892 2.5752
C -0.4485 -0.9203 2.5868
O -1.1419 -1.1190 3.7211
C -1.1582 -1.4884 1.3862
C -0.9270 -0.7287 0.1233
C -1.7816 -0.5010 -0.9307
C -1.0445 0.1838 -1.9352
C 0.2314 0.3578 -1.4527
C 1.3878 1.0710 -2.0121
C 2.1382 2.0569 -1.2272
O 2.6584 0.7399 -1.4381
N 0.2917 -0.2049 -0.2096
H -0.5926 -0.7785 4.4392
H -0.7919 -2.5171 1.2962
H -2.2232 -1.5523 1.5923
H -2.8129 -0.8066 -0.9780
H -1.4070 0.5218 -2.8907
H 1.3922 1.1721 -3.0906
H 1.8182 2.2636 -0.2135
H 2.6789 2.8469 -1.7324
H 1.0990 -0.2079 0.3908

Rotational constants (GHz): 1.696, 0.576, 0.451

## CC(=O)OCC(=O)/C=C/c1ccco1, C10H10O4

24
CC(=O)OCC(=O)/C=C/c1ccco1
C -0.1475 5.0888 -0.3305
C -0.4530 3.6825 -0.7385
O -1.5310 3.1522 -0.7057
O 0.6665 3.0535 -1.1684
C 0.5011 1.6697 -1.3983
C 0.4165 0.8943 -0.0949
O 0.4961 1.4514 0.9782
C 0.2462 -0.5637 -0.2491
C 0.1536 -1.3493 0.8365
C -0.0133 -2.7725 0.8173
C -0.1318 -3.6833 1.8282
C -0.2762 -4.9594 1.2094
C -0.2346 -4.7301 -0.1276
O -0.0755 -3.4088 -0.3885
H 0.4726 5.0620 0.5636
H 0.4139 5.5942 -1.1123
H -1.0726 5.6141 -0.1233
H -0.3940 1.4716 -1.9891
H 1.3773 1.3416 -1.9560
H 0.1924 -0.9809 -1.2464
H 0.2063 -0.8840 1.8133
H -0.1182 -3.4569 2.8796
H -0.3942 -5.9144 1.6882
H -0.3009 -5.3728 -0.9857

Rotational constants (GHz): 2.749, 0.232, 0.226

## B(Cc1ccco1)C1CCC1, C9H13BO

24
B(Cc1ccco1)C1CCC1
B 1.1145 -0.1415 1.2530
C -0.2460 -0.4969 1.9653
C -1.4903 -0.1481 1.2388
C -2.4457 -0.8788 0.6089
C -3.3701 0.0584 0.0392
C -2.9066 1.2859 0.3687
O -1.7602 1.1826 1.0991
C 1.1818 0.4463 -0.1693
C 2.5033 0.8332 -0.8723
C 2.1038 -0.0503 -2.0701
C 1.1160 -0.7978 -1.1515
H 2.1240 -0.4740 1.8063
H -0.2525 -1.5673 2.1892
H -0.2339 -0.0104 2.9486
H -2.4876 -1.9528 0.5604
H -4.2580 -0.1555 -0.5284
H -3.2554 2.2839 0.1804
H 0.3715 1.1250 -0.4341
H 2.6752 1.8902 -1.0625
H 3.3617 0.4230 -0.3401
H 1.5635 0.5270 -2.8188
H 2.8787 -0.6360 -2.5606
H 0.1341 -1.0604 -1.5360
H 1.5781 -1.6858 -0.7143

Rotational constants (GHz): 2.107, 0.657, 0.609

## CS(=O)(=O)[C@H]1C=CCC[C@@H]1B(O)O, C7H13BO4S

26
CS(=O)(=O)[C@H]1C=CCC[C@@H]1B(O)O
C 0.1810 -2.1418 -1.7397
S -0.8838 -1.9412 -0.3416
O -2.1491 -1.4516 -0.8213
O -0.8245 -3.1561 0.4188
C -0.1505 -0.6312 0.6322
C 1.2828 -0.9449 0.9417
C 2.2526 -0.0327 0.8483
C 2.0019 1.4011 0.4850
C 0.5302 1.7645 0.6378
C -0.3750 0.7252 -0.0443
B -1.8917 1.1787 0.0431
O -2.4816 1.1091 1.2672
O -2.5880 1.7534 -0.9793
H -0.2730 -2.9384 -2.3244
H 0.2135 -1.2234 -2.3178
H 1.1705 -2.4330 -1.4010
H -0.7565 -0.6971 1.5434
H 1.5044 -1.9557 1.2613
H 3.2707 -0.3277 1.0702
H 2.3292 1.5817 -0.5439
H 2.6173 2.0458 1.1147
H 0.3425 2.7556 0.2217
H 0.2727 1.8091 1.6983
H -0.0549 0.6545 -1.0907
H -3.3933 1.4077 1.2454
H -2.1474 1.6883 -1.8252

Rotational constants (GHz): 0.816, 0.732, 0.474